One bond to hydrogen stretched or pressed: calculated positions (Å) and forces (meV/Å, ±9); atoms in the order of the SMILES, hydrogens last

molecule	bond	relaxed length (Å)	length (Å)	force on H, away from its neighbour (meV/Å)	energy above the relaxed shape (meV)
CCCOC(=O)OCCCl	C8–H18	1.085	0.954	6567	378

CCCOC(=O)OCCCl

atom x y z Fx Fy Fz
C1 -0.055 3.323 0.957 7 -7 -8
C2 -0.844 2.230 1.665 -6 22 -11
C3 -0.214 0.868 1.522 23 -10 -3
O4 -0.251 0.523 0.122 -9 30 37
C5 0.317 -0.638 -0.172 4 -39 -50
O6 0.846 -1.390 0.604 -15 19 1
O7 0.198 -0.833 -1.491 0 28 110
C8 0.770 -2.057 -1.969 -797 -914 6184
C9 -0.183 -3.204 -1.715 2 -15 107
Cl10 0.483 -4.678 -2.459 7 6 -7
H11 0.018 3.119 -0.109 -7 2 2
H12 -0.529 4.294 1.086 -5 -4 1
H13 0.957 3.388 1.357 -2 -2 3
H14 -1.865 2.189 1.282 12 -2 4
H15 -0.913 2.447 2.732 -3 -4 7
H16 -0.752 0.104 2.081 -4 2 -4
H17 0.825 0.866 1.853 -13 0 -8
H18 0.895 -1.925 -2.906 842 923 -6447
H19 1.726 -2.239 -1.485 -17 -20 91
H20 -1.151 -3.012 -2.169 1 -2 -6
H21 -0.294 -3.391 -0.652 -21 -15 -3